Enthalpies of homolysis of CN(C)c1ccc(C=[N+]=[N-])o1 (calculated, gas phase, 298.15 K, from a machine-learned potential, ±0.5 kcal/mol):

bond: radicals formed | enthalpy of homolysis (kcal/mol)
- C-H: CN(C)c1c[c]c(C=[N+]=[N-])o1 + [H] | 119.8
- C-H: CN(C)c1[c]cc(C=[N+]=[N-])o1 + [H] | 114.7
- C-C: CN(C)c1cc[c]o1 + [CH]=[N+]=[N-] | 110.8
- C-N: C[N]C + [N-]=[N+]=Cc1cc[c]o1 | 104.9
- C-H: [CH2]N(C)c1ccc(C=[N+]=[N-])o1 + [H] | 91.9
- C-H: CN(C)c1ccc([C]=[N+]=[N-])o1 + [H] | 83.5
- C-N: [CH3] + C[N]c1ccc(C=[N+]=[N-])o1 | 56.2